# Computed bonds broken and formed (gas phase, 298.15 K, bond dissociation enthalpies in kJ/mol, ±2 kJ/mol)

C#CC1C=CCC=C1 + Cl → C#CC1(Cl)C=CCC=C1 + [H][H]; broken C-H in C#CC1C=CCC=C1 282.0, Cl-H in Cl 431.1; formed C-Cl in C#CC1(Cl)C=CCC=C1 213.9, H-H in [H][H] 435.4; ΔH 713.1 - 649.3 = 63.8 kJ/mol